## Geometry, calculated (gas phase, Å, at the energy minimum)

24
C8H14OS
H 1.773 -1.324 -2.192
H 0.975 -1.070 2.239
H -2.132 0.951 1.749
H 1.695 1.901 -1.301
S -0.675 1.912 -0.794
C -1.624 0.204 1.142
H 0.800 0.110 -2.513
C 0.498 -0.503 0.223
C -1.184 -1.038 1.939
H -2.294 -0.089 0.334
H 0.264 -1.473 -3.130
C 0.960 2.641 -0.990
C -0.330 0.760 0.549
H 1.283 3.109 -0.062
C 0.751 -0.959 -2.307
H 1.552 -0.254 0.089
H 0.882 3.404 -1.761
H 0.214 1.314 1.319
C -0.013 -1.192 -1.032
H -1.850 -1.873 1.739
H -1.205 -0.845 3.011
O -0.990 -1.910 -0.995
H 0.394 -2.418 1.269
C 0.255 -1.359 1.474
SMILES: CS[C@H]1CCC[C@H]1C(C)=O

22
C7H11F3S
H 2.323 2.125 -0.670
C 0.597 -0.634 0.069
S -0.267 -1.199 -1.425
H 2.577 0.069 0.491
H 0.739 -1.497 0.719
C 1.530 1.406 -0.863
F -1.635 -0.688 1.993
C 1.920 -0.002 -0.377
C 0.227 1.761 -0.108
F -1.747 1.462 2.111
H 2.425 -0.595 -1.135
H -0.935 -3.091 -0.099
H -1.850 -2.922 -1.604
H 0.305 2.685 0.459
H -0.602 1.865 -0.805
C -1.444 -2.383 -0.750
H 0.559 0.680 1.730
H -2.255 -1.899 -0.217
C -1.444 0.442 1.292
H 1.352 1.400 -1.936
C -0.023 0.560 0.812
F -2.353 0.455 0.314
SMILES: CS[C@H]1CCC[C@H]1C(F)(F)F

22
C7H11F3S
H 1.457 -1.353 1.499
C -2.758 -0.277 1.281
F 0.363 2.063 -1.320
H 3.210 -0.560 0.007
C -0.493 1.044 -1.498
C -0.074 -0.200 -0.758
H -2.978 -0.399 0.223
H 2.406 0.996 -0.195
F -1.699 1.481 -1.103
C -0.039 0.027 0.777
H 1.398 -1.720 -1.139
C 1.400 -0.300 1.211
S -1.175 -1.014 1.718
H -3.513 -0.800 1.863
H -0.271 1.067 1.007
F -0.572 0.828 -2.818
H -2.775 0.779 1.540
C 2.239 -0.070 -0.041
C 1.351 -0.631 -1.150
H 1.628 -0.298 -2.148
H 1.706 0.296 2.067
H -0.810 -0.959 -1.022
SMILES: CS[C@H]1CCC[C@@H]1C(F)(F)F

23
C7H13NOS
H -0.293 -0.050 1.932
H -1.729 1.684 1.462
H -0.405 2.164 -1.231
H -0.300 2.672 1.136
C 0.054 0.528 1.072
H -2.229 -0.167 -0.461
C 0.016 -2.807 -1.429
C 1.519 0.869 1.309
C -1.209 1.732 -0.632
C -0.830 1.766 0.851
H -2.122 2.283 -0.849
H -1.345 -0.004 -1.985
H 0.038 -3.887 -1.301
S -0.161 -2.082 0.210
H 1.956 -1.139 1.415
O 1.958 2.003 1.265
C -1.326 0.239 -0.923
H 3.297 -0.058 1.602
H -0.826 -2.543 -2.063
H 0.947 -2.484 -1.891
C -0.097 -0.330 -0.216
N 2.305 -0.209 1.577
H 0.782 -0.180 -0.850
SMILES: CS[C@H]1CCC[C@@H]1C(N)=O

26
C9H16S
H -1.612 0.432 2.342
C 1.519 1.141 -0.375
H 1.284 -0.544 1.913
H 0.204 -0.928 -2.673
H -0.196 -1.514 0.015
H -2.286 -2.641 -1.008
C 0.274 0.601 0.344
H 0.118 2.244 2.547
H 1.678 2.201 -0.181
H -0.492 1.383 0.339
H -0.650 -0.610 3.485
H 0.509 1.482 -2.251
H 2.158 0.888 -2.465
H 1.527 -1.308 -1.573
C -0.223 -0.576 -0.542
H 2.404 0.603 -0.025
C 0.398 1.246 2.852
H -1.776 -2.029 -2.601
C 0.514 0.207 1.774
C -0.641 0.162 2.731
H 1.081 1.200 3.686
C 1.268 0.812 -1.843
H -3.429 -1.758 -2.035
S -1.953 -0.256 -0.967
C -2.389 -1.828 -1.725
C 0.710 -0.607 -1.764
SMILES: CS[C@H]1CCC[C@@H]1C1CC1

21
C7H12OS
H 2.054 1.897 2.779
H 0.063 1.418 -0.999
O -1.475 2.347 0.749
C -1.188 -0.339 -1.465
H -0.657 -1.985 0.662
H -1.080 -2.518 -1.718
H 2.576 1.590 1.115
C -0.438 -1.676 -1.465
C 0.137 -1.758 -0.055
C -0.413 0.583 -0.490
H 0.990 2.349 1.434
H -1.278 0.102 -2.455
C 0.649 -0.337 0.171
H -1.971 0.428 1.081
H -2.203 -0.495 -1.089
H 1.592 -0.215 -0.367
S 0.979 -0.020 1.918
H 0.921 -2.503 0.064
H 0.378 -1.650 -2.189
C 1.717 1.619 1.783
C -1.354 1.164 0.534
SMILES: CS[C@H]1CCC[C@H]1C=O